**Calculated bonds broken and formed (isolated molecules, 298.15 K, bond dissociation enthalpies in kJ/mol, ±3 kJ/mol)**

[N-]=[N+]=Nc1cccc(CS)c1 + [H][H] → S + Cc1cccc(N=[N+]=[N-])c1
Broken: S-C in [N-]=[N+]=Nc1cccc(CS)c1 261, H-H in [H][H] 435
Formed: S-H in S 380, C-H in Cc1cccc(N=[N+]=[N-])c1 375
ΔH = 696 - 755 = -59 kJ/mol

c1cc(CC2CO2)cc(-c2ccncc2)c1 + CCl → Cc1ccncc1 + Clc1cccc(CC2CO2)c1
Broken: C-C in c1cc(CC2CO2)cc(-c2ccncc2)c1 494, C-Cl in CCl 350
Formed: C-C in Cc1ccncc1 432, C-Cl in Clc1cccc(CC2CO2)c1 406
ΔH = 844 - 838 = 6 kJ/mol

c1ccc(-c2cccc(CC3CO3)c2)cc1 + Cl → Clc1cc(CC2CO2)cc(-c2ccccc2)c1 + [H][H]
Broken: C-H in c1ccc(-c2cccc(CC3CO3)c2)cc1 471, Cl-H in Cl 431
Formed: C-Cl in Clc1cc(CC2CO2)cc(-c2ccccc2)c1 406, H-H in [H][H] 435
ΔH = 902 - 841 = 61 kJ/mol